**Geometry, calculated (isolated molecules, Å, at the energy minimum)**

46
C13H29N3Si
H 2.6281 2.7733 0.7833
H 3.0409 -1.9830 0.8188
H -1.3635 0.9175 -3.2942
H -2.4372 2.2849 -3.5935
C -1.3504 2.3909 -1.7112
H -0.0735 4.3093 2.2094
H -1.0583 -3.1987 -1.5932
H -1.7239 -3.0440 2.0084
H 1.0537 -2.5456 -2.7779
H 1.0865 -2.9824 2.0807
H -2.1588 1.9266 -1.1409
H 0.8041 2.5191 -1.6366
H -1.5434 0.0804 0.0785
C 0.9614 -2.4564 1.1207
H -1.4945 3.4692 -1.6104
H -1.1491 4.4380 0.8187
H 1.1405 -0.5815 1.9707
N 0.5550 -1.0660 1.3049
H -0.5311 -1.5780 -1.1632
H -2.6231 0.1133 1.4633
C -1.5702 0.1539 1.1677
H -0.9369 -1.0458 2.8209
C 1.0788 -2.8618 -1.7351
H 2.3060 1.0391 0.8217
H -0.6920 2.4725 -3.7718
H 2.1008 2.0153 2.2817
C -1.4168 -2.4004 1.1849
C -0.0017 1.9997 -1.1058
C -0.2767 -2.6375 -1.0748
C 2.2602 -2.5705 0.3314
C -0.8522 -1.0668 1.7271
H 0.5740 4.7983 0.6503
C -0.1491 4.1388 1.1331
H 1.9600 -1.1618 -1.0807
C -0.2596 -3.0349 0.4021
N 2.1629 -2.1553 -1.0598
H 0.1838 0.9312 -1.2679
C 1.9704 2.0060 1.1974
H -1.2856 1.7281 2.4792
Si 0.1900 2.3478 0.7218
H 2.5880 -3.6136 0.3485
H -0.2672 -4.1239 0.4803
H 1.3276 -3.9274 -1.7281
C -1.4722 1.9967 -3.1770
N -0.9945 1.4236 1.5648
H -2.2914 -2.2379 0.5517

Structure: CCC[Si](C)(C)NC[C@H]1C[C@H]2CCNC[C@H]2N1

46
C13H29N3Si
C 3.7980 1.7078 -0.2486
H 5.6341 0.7699 -2.9014
Si -2.3059 -0.0522 1.7780
H 3.7192 -0.3164 0.3803
H 4.5246 -1.1594 -1.8297
H 4.1050 2.1064 0.7189
H -4.4207 -1.2350 1.4733
H 0.8255 -1.4131 0.9067
C 3.9068 -0.3896 -2.2980
C 1.7335 -1.2780 -1.0822
H -2.4229 -1.6806 3.6591
H -0.5950 1.3827 0.9495
N -1.1247 0.5631 0.6947
C -1.6323 -1.2886 3.0158
H -0.3288 0.3930 -1.2351
H -1.1697 -2.1381 2.5090
H -3.4713 2.1216 2.0189
H -1.0532 -1.0739 -0.5874
N 1.7454 0.4807 0.5647
C 2.6660 -0.1373 -1.4656
H 4.0975 1.6448 -2.9490
C -3.6298 -0.9245 0.7805
H 3.6508 -0.7260 -3.3042
C -4.2328 -0.0949 -0.3534
C -0.4422 -0.2057 -0.3243
H -3.4404 0.2011 -1.0440
C 0.9429 -0.6823 0.1015
C -5.3250 -0.8378 -1.1109
H 1.0736 -1.5924 -1.8917
H -5.7351 -0.2348 -1.9209
H 1.8408 0.4717 1.5699
H 2.0725 0.6425 -1.9585
H -3.2212 -1.8569 0.3744
H -3.7472 1.0943 3.4290
H -2.2168 1.9424 3.2449
N 4.9966 1.4051 -1.0298
H -4.6404 0.8356 0.0501
C 3.0417 0.4049 -0.0997
H 2.3174 -2.1443 -0.7659
H -6.1444 -1.1072 -0.4436
H -0.8756 -0.8325 3.6570
C 4.6927 0.9182 -2.3738
C -3.0004 1.4128 2.7001
H 5.5898 2.2200 -1.0864
H 3.1362 2.4428 -0.7297
H -4.9349 -1.7601 -1.5425

Structure: CCC[Si](C)(C)NC[C@H]1C[C@@H]2CCNC[C@H]2N1

24
C10H9F3OS
H 0.2214 -0.9194 -0.4511
F 0.2161 -3.4808 -0.1182
C 2.7578 -0.6605 -0.4388
H -3.2066 0.9575 -2.1961
H -2.0494 -0.4984 -0.3415
C -1.0834 1.2973 0.3714
C -1.8873 0.5609 -0.4656
H -0.2251 1.5586 2.3425
H 1.3305 0.8522 -0.9163
F 0.4993 -3.0818 1.9782
F -1.2979 -2.4196 0.9862
H 1.0538 -0.4269 2.4746
C 0.0241 -2.5781 0.8408
C -2.2146 2.6761 -1.3499
O 2.0406 -1.5428 0.3114
C -2.5315 1.3516 -1.4528
S -1.1394 2.9686 -0.0544
H -2.5558 3.4917 -1.9646
C -0.2585 0.8783 1.4998
C 2.3348 0.4675 -1.0061
H 3.7757 -1.0076 -0.5308
C 0.4811 -0.2350 1.5765
H 3.0444 1.0364 -1.5848
C 0.6697 -1.2457 0.4896

Structure: C=CO[C@H](/C=C\c1cccs1)C(F)(F)F